Electron affinities of radicals (calculated, gas phase, 298.15 K, from a machine-learned potential, ±2 kJ/mol)

radical: anion, electron affinity (kJ/mol)
COC(=O)c1nc([O])cs1: COC(=O)c1nc([O-])cs1, 251
[C]#CCCC(=NCP(C)C)OC: [C-]#CCCC(=NCP(C)C)OC, 315
CCCCc1cccc([S])c1: CCCCc1cccc([S-])c1, 228
C[Si](C)(C)C1C=CCCC1[CH]C(=O)O: C[Si](C)(C)C1C=CCCC1[CH-]C(=O)O, 191
C[Si](C)(C)C1C=CCCC1CC([O])=O: C[Si](C)(C)C1C=CCCC1CC(=O)[O-], 340
COC(=O)N1CCOC([O])C1: COC(=O)N1CCOC([O-])C1, 264
[C]#CC(NC(=O)c1ccccc1)c1ccccc1: [C-]#CC(NC(=O)c1ccccc1)c1ccccc1, 345
C#CC([N]C(=O)c1ccccc1)c1ccccc1: C#CC([N-]C(=O)c1ccccc1)c1ccccc1, 319